**Proton affinities, calculated (gas phase, 298.15 K, from a machine-learned potential, ±2 kJ/mol)**

CCN(C)C(=O)CBr

ion formed: atom; proton affinity (kJ/mol)
CCN(C)C(=[OH+])CBr: O; 905.0

CCN(C)C(=O)CC#N

CCN(C)C(=[OH+])CC#N: O; 875.7
CCN(C)C(=O)CC#[NH+]: N; 810.2